**Reaction enthalpies from bond strengths, calculated (isolated molecules, 298.15 K, bond dissociation enthalpies in kcal/mol, ±0.6 kcal/mol)**

COC(=O)c1cccnc1F + Br → Fc1ncccc1Br + COC=O: ΔH 12.5 kcal/mol
  broken: C-C in COC(=O)c1cccnc1F 105.9, Br-H in Br 87.2
  formed: C-Br in Fc1ncccc1Br 81.2, C-H in COC=O 99.4

COC(=O)c1cccnc1OC(C)=O + [H][H] → COC=O + CC(=O)Oc1ccccn1: ΔH -2.1 kcal/mol
  broken: C-C in COC(=O)c1cccnc1OC(C)=O 107.1, H-H in [H][H] 104.1
  formed: C-H in COC=O 99.4, C-H in CC(=O)Oc1ccccn1 113.9